Conformers of CS(=O)(=O)BCC1CC1, calculated (gas phase, atoms numbered as in the SMILES, hydrogens last, machine-learned potential, ±0.1 kcal/mol)

conformer: shape | ΔE (kcal/mol)
1: C1-S2-B5-C6 -158°; S2-B5-C6-C7 108°; B5-C6-C7-C8 -143° | 0.00
2: C1-S2-B5-C6 -160°; S2-B5-C6-C7 91°; B5-C6-C7-C8 75° | 0.57
3: C1-S2-B5-C6 169°; S2-B5-C6-C7 2°; B5-C6-C7-C8 156° | 0.99
4: C1-S2-B5-C6 -180°; S2-B5-C6-C7 177°; B5-C6-C7-C8 -86° | 1.26
5: C1-S2-B5-C6 -180°; S2-B5-C6-C7 -180°; B5-C6-C7-C8 36° | 1.41